Bond lengths and angles, computed (isolated molecules, atoms numbered as in the SMILES, hydrogens last):

NC(=O)C[C@@H](Cl)c1ccc(Cl)cc1:

bond: length (Å)
N1-C2: 1.355
C2=O3: 1.217
C2-C4: 1.518
C4-C5: 1.524
C5-Cl6: 1.796
C5-C7: 1.504
C7:C8: 1.394
C8:C9: 1.388
C9:C10: 1.390
C10-Cl11: 1.731
C10:C12: 1.387
C12:C13: 1.391
C13:C7: 1.393

angle: value (degrees)
N1-C2-O3: 122.7
N1-C2-C4: 115.8
O3-C2-C4: 121.5
C2-C4-C5: 109.4
C4-C5-Cl6: 108.5
C4-C5-C7: 112.1
Cl6-C5-C7: 111.3
C5-C7-C8: 121.6
C5-C7-C13: 119.1
C8-C7-C13: 119.2
C7-C8-C9: 120.7
C8-C9-C10: 119.2
C9-C10-Cl11: 119.3
C9-C10-C12: 121.1

O=C[C@@H]1NC[C@]2(C(=O)Oc3cccc(C(F)F)n3)CNCN[C@@H]2N1:

bond: length (Å)
O1=C2: 1.206
C2-C3: 1.519
C3-N4: 1.464
N4-C5: 1.452
C5-C6: 1.559
C6-C7: 1.508
C7=O8: 1.203
C7-O9: 1.362
O9-C10: 1.387
C10:C11: 1.389
C11:C12: 1.385
C12:C13: 1.392
C13:C14: 1.385
C14-C15: 1.503
C15-F16: 1.359
C15-F17: 1.357
C14:N18: 1.337
C6-C19: 1.536
C19-N20: 1.453
N20-C21: 1.441
C21-N22: 1.465
N22-C23: 1.445
C23-N24: 1.458
N24-C3: 1.454
C23-C6: 1.551
N18:C10: 1.314

angle: value (degrees)
O1-C2-C3: 123.4
C2-C3-N4: 105.3
C2-C3-N24: 109.9
N4-C3-N24: 115.6
C3-N4-C5: 111.1
N4-C5-C6: 113.9
C5-C6-C7: 107.8
C5-C6-C19: 109.7
C5-C6-C23: 107.7
C7-C6-C19: 114.4
C7-C6-C23: 106.5
C19-C6-C23: 110.3
C6-C7-O8: 123.8
C6-C7-O9: 113.3